**Conformers of O=[N+]([O-])[C@@H]1C[C@H](Cl)CO1, computed (isolated molecules, atoms numbered as in the SMILES, hydrogens last, from a machine-learned potential, ±0.1 kcal/mol)**

conformer: shape | relative energy (kcal/mol)
- 1: O1-N2-C4-C5 94° | 0.00
- 2: O1-N2-C4-C5 109° | 0.21